Calculated enthalpies of isomers (gas phase, 298.15 K)

C11H20O2 (±1 kJ/mol):

isomer	ΔH relative to the lowest isomer listed (kJ/mol)
COC(=O)[C@H]1CCC[C@@H](C(C)C)C1	0
COC(=O)[C@H]1CCC[C@H](C(C)C)C1	2

C5H13BN2O3 (±2 kJ/mol):

isomer	ΔH relative to the lowest isomer listed (kJ/mol)
CN(CCN)C(=O)CB(O)O	0
CN(C)CC(=O)NCB(O)O	42